Calculated conformers (gas phase, atoms numbered as in the SMILES, hydrogens last, ±0.4 kJ/mol)

C#CCC(Cl)Cl:

conformer,shape,energy above the lowest (kJ/mol)
1,C2-C3-C4-Cl5 173°,0.0
2,C2-C3-C4-Cl5 -62°,3.6

c1ccc2c(c1)ccc1ccc(C[C@H]3CCSC3)cc12:

conformer,shape,energy above the lowest (kJ/mol)
1,C11-C12-C13-C14 -76°; C12-C13-C14-C15 -180°,0.0
2,C11-C12-C13-C14 72°; C12-C13-C14-C15 61°,1.3
3,C11-C12-C13-C14 99°; C12-C13-C14-C15 -178°,1.8
4,C11-C12-C13-C14 -75°; C12-C13-C14-C15 177°,2.1
5,C11-C12-C13-C14 -102°; C12-C13-C14-C15 64°,2.8

Clc1cccc(/C=C/c2ccccc2)c1:

conformer,shape,energy above the lowest (kJ/mol)
1,C5-C6-C7-C8 -165°; C7-C8-C9-C10 11°,0.0
2,C5-C6-C7-C8 -1°; C7-C8-C9-C10 0°,0.2

Clc1cccc(/C=C\c2ccccc2)c1:

conformer,shape,energy above the lowest (kJ/mol)
1,C5-C6-C7-C8 142°; C7-C8-C9-C10 -42°,0.0
2,C5-C6-C7-C8 40°; C7-C8-C9-C10 40°,0.3

Oc1cnc(F)o1:

conformer,shape,energy above the lowest (kJ/mol)
1,H8-O1-C2-C3 128°,0.0
2,H8-O1-C2-C3 1°,2.3

C=C=CC(=O)O:

conformer,shape,energy above the lowest (kJ/mol)
1,C2-C3-C4-O5 -180°; C3-C4-O6-H10 180°,0.0
2,C2-C3-C4-O5 -179°; C3-C4-O6-H10 0°,11.8